## Reaction enthalpies from bond strengths (calculated, isolated molecules, 298.15 K, bond dissociation enthalpies in kcal/mol, from a machine-learned potential, ±0.5 kcal/mol)

O=CC(=O)CC(=O)C(F)F + water (O) -> O=CC(=O)CC(=O)O + FCF; broken C-C in O=CC(=O)CC(=O)C(F)F 82.2, O-H in water (O) 118.6; formed C-O in O=CC(=O)CC(=O)O 109.6, C-H in FCF 101.6; ΔH 200.8 - 211.2 = -10.4 kcal/mol

O=CCC(=O)CCl + hydrogen chloride (Cl) -> O=C(Cl)CCl + acetaldehyde (CC=O); broken C-C in O=CCC(=O)CCl 75.9, Cl-H in hydrogen chloride (Cl) 103.0; formed C-Cl in O=C(Cl)CCl 82.4, C-H in acetaldehyde (CC=O) 95.3; ΔH 178.9 - 177.7 = 1.2 kcal/mol

O=CCC(=O)c1ccc([N+](=O)[O-])cc1 + water (O) -> O=CCC(=O)c1ccc([N+](=O)[O-])c(O)c1 + hydrogen ([H][H]); broken C-H in O=CCC(=O)c1ccc([N+](=O)[O-])cc1 115.7, O-H in water (O) 118.6; formed C-O in O=CCC(=O)c1ccc([N+](=O)[O-])c(O)c1 117.3, H-H in hydrogen ([H][H]) 104.1; ΔH 234.3 - 221.4 = 12.9 kcal/mol

O=CCC(=O)c1ccccc1 + hydrogen ([H][H]) -> formaldehyde (C=O) + acetophenone (CC(=O)c1ccccc1); broken C-C in O=CCC(=O)c1ccccc1 76.5, H-H in hydrogen ([H][H]) 104.1; formed C-H in formaldehyde (C=O) 88.1, C-H in acetophenone (CC(=O)c1ccccc1) 96.7; ΔH 180.6 - 184.8 = -4.2 kcal/mol

O=CCC(=O)c1ccco1 + hydrogen ([H][H]) -> 2-acetylfuran (CC(=O)c1ccco1) + formaldehyde (C=O); broken C-C in O=CCC(=O)c1ccco1 75.5, H-H in hydrogen ([H][H]) 104.1; formed C-H in 2-acetylfuran (CC(=O)c1ccco1) 96.1, C-H in formaldehyde (C=O) 88.1; ΔH 179.6 - 184.2 = -4.6 kcal/mol

C#CC(=CC=C)C(=O)C(=C)C + chloromethane (CCl) -> C#CC(=CC=C)C(C)=O + C=C(C)Cl; broken C-C in C#CC(=CC=C)C(=O)C(=C)C 92.1, C-Cl in chloromethane (CCl) 83.6; formed C-C in C#CC(=CC=C)C(C)=O 85.7, C-Cl in C=C(C)Cl 94.0; ΔH 175.7 - 179.7 = -4.0 kcal/mol

C#CC(=CC=C)C(=O)CCO + hydrogen ([H][H]) -> acetylene (C#C) + C=CC=CC(=O)CCO; broken C-C in C#CC(=CC=C)C(=O)CCO 139.6, H-H in hydrogen ([H][H]) 104.1; formed C-H in acetylene (C#C) 133.2, C-H in C=CC=CC(=O)CCO 111.9; ΔH 243.7 - 245.1 = -1.4 kcal/mol

C#CC(C=O)=CC=C + methane (C) -> C=CC=C(C)C=O + acetylene (C#C); broken C-C in C#CC(C=O)=CC=C 139.8, C-H in methane (C) 104.7; formed C-C in C=CC=C(C)C=O 105.1, C-H in acetylene (C#C) 133.2; ΔH 244.5 - 238.3 = 6.2 kcal/mol